Bonds broken and formed, calculated (isolated molecules, 298.15 K, bond dissociation enthalpies in kJ/mol, machine-learned potential, ±2 kJ/mol):

C#Cc1ccc(C(C)=O)o1 + Cl (hydrogen chloride) → CC(=O)Cl (acetyl chloride) + C#Cc1ccco1 (2-ethynylfuran); broken C-C in C#Cc1ccc(C(C)=O)o1 446, Cl-H in Cl (hydrogen chloride) 431; formed C-Cl in CC(=O)Cl (acetyl chloride) 352, C-H in C#Cc1ccco1 (2-ethynylfuran) 501; ΔH 877 - 853 = 24 kJ/mol